Geometry, computed (gas phase, Å, at the energy minimum):

C=C(C)c1ccc(C(N)=O)[nH]1, C8H10N2O:

Rotational constants (GHz): 2.646, 0.650, 0.524

21
C8H10N2O
C 0.2084 -2.1975 2.3408
C -0.3811 -1.6147 1.2891
C -1.6915 -2.1120 0.7492
C 0.2193 -0.4663 0.6152
C 1.4027 0.2265 0.8444
C 1.4895 1.2579 -0.1105
C 0.3578 1.1776 -0.9043
C -0.1645 1.9340 -2.0455
N 0.6073 2.9553 -2.5000
O -1.2320 1.6341 -2.5618
N -0.3895 0.1333 -0.4480
H -0.2493 -3.0457 2.8281
H 1.1507 -1.8437 2.7332
H -2.0470 -2.9573 1.3322
H -1.5932 -2.4331 -0.2892
H -2.4540 -1.3318 0.7842
H 2.1199 0.0051 1.6151
H 2.2903 1.9717 -0.2057
H 1.4020 3.2728 -1.9799
H 0.2184 3.5489 -3.2083
H -1.2642 -0.1153 -0.8784

C[Si](C)(C)/C(O)=C\C(=O)Cc1ccccc1, C13H18O2Si:

Rotational constants (GHz): 0.918, 0.240, 0.236

34
C13H18O2Si
C 2.6888 3.1161 -0.8541
Si 1.3359 2.2694 0.1517
C 2.2022 1.0768 1.2895
C 0.3852 3.6266 0.9987
C 0.3155 1.3819 -1.2043
O 0.7084 1.5688 -2.4954
C -0.7473 0.5702 -1.0220
C -1.2679 0.3033 0.3119
O -0.8058 0.8296 1.3165
C -2.3937 -0.7067 0.4180
C -1.8495 -2.0965 0.1918
C -2.2176 -2.8465 -0.9222
C -1.6863 -4.1161 -1.1296
C -0.7754 -4.6457 -0.2241
C -0.3993 -3.9012 0.8904
C -0.9316 -2.6350 1.0957
H 2.3040 3.8702 -1.5456
H 3.3544 3.6404 -0.1658
H 3.3127 2.4143 -1.4134
H 2.9883 1.6035 1.8344
H 1.5195 0.6291 2.0062
H 2.6769 0.2797 0.7152
H -0.4051 3.2313 1.6305
H 1.0663 4.2156 1.6163
H -0.0568 4.2998 0.2625
H 1.4803 2.1406 -2.5086
H -1.2173 0.0967 -1.8757
H -2.8283 -0.6154 1.4118
H -3.1571 -0.4841 -0.3283
H -2.9277 -2.4370 -1.6294
H -1.9841 -4.6878 -1.9973
H -0.3619 -5.6315 -0.3832
H 0.3091 -4.3074 1.5987
H -0.6348 -2.0530 1.9591

CC(=O)C[C@@H]1C[N@@]1CC(C)=O, C8H13NO2:

Rotational constants (GHz): 1.518, 0.762, 0.572

24
C8H13NO2
C 0.2583 1.3698 -3.0966
C 0.1683 1.1983 -1.6035
O -0.8038 1.5511 -0.9725
C 1.3622 0.5565 -0.9278
C 1.1644 0.3467 0.5415
C 1.9116 -0.7120 1.2591
N 0.4946 -0.8892 0.9394
C -0.3754 -0.7644 2.0984
C -1.8388 -0.5480 1.7486
C -2.3456 -1.1088 0.4524
O -2.5564 0.0228 2.5398
H 0.3296 0.3913 -3.5727
H 1.1609 1.9217 -3.3589
H -0.6184 1.8936 -3.4634
H 1.5654 -0.3998 -1.4155
H 2.2356 1.1890 -1.1148
H 0.9013 1.2302 1.1114
H 2.5937 -1.3500 0.7145
H 2.1658 -0.5339 2.2966
H -0.3300 -1.7049 2.6555
H -0.0741 0.0392 2.7797
H -3.4311 -1.1098 0.4635
H -1.9865 -0.4791 -0.3607
H -1.9517 -2.1103 0.2861

CS(=O)(=O)[C@@H]1C[C@@H](N)C(=O)O1, C5H9NO4S:

Rotational constants (GHz): 1.918, 0.720, 0.625

20
C5H9NO4S
C 0.6353 -1.4109 -2.5645
S -0.2936 -1.4603 -1.0683
O -0.3367 -2.8065 -0.5792
O -1.5063 -0.7184 -1.2622
C 0.7279 -0.5259 0.0871
C -0.0380 -0.2969 1.3880
C -0.7070 1.0515 1.1556
N -0.8869 1.8202 2.3660
C 0.1907 1.7018 0.1063
O 0.2618 2.8496 -0.2009
O 1.0029 0.7512 -0.4682
H 1.5811 -1.9233 -2.4128
H 0.0318 -1.9369 -3.3006
H 0.7794 -0.3742 -2.8531
H 1.6626 -1.0705 0.2001
H -0.7373 -1.0992 1.6063
H 0.6721 -0.2227 2.2117
H -1.6765 0.9058 0.6795
H -1.3739 2.6815 2.1556
H 0.0104 2.0842 2.7536

C#CCC[C@@H](C#C)CO, C8H10O:

Rotational constants (GHz): 2.529, 0.975, 0.847

19
C8H10O
C -1.7879 -1.9712 -2.1429
C -1.7820 -0.9539 -1.4957
C -1.7433 0.2616 -0.6829
C -0.8817 0.0956 0.5695
C 0.5831 -0.2151 0.2538
C 1.2020 0.8677 -0.5164
C 1.7245 1.7939 -1.0865
C 1.3947 -0.4510 1.5305
O 1.4457 0.6913 2.3605
H -1.8046 -2.8591 -2.7241
H -1.3558 1.0830 -1.2880
H -2.7598 0.5283 -0.3931
H -0.9314 1.0064 1.1650
H -1.2786 -0.7193 1.1768
H 0.6259 -1.1307 -0.3430
H 2.1811 2.5925 -1.6167
H 0.9157 -1.2322 2.1183
H 2.4001 -0.7862 1.2635
H 1.8523 1.3983 1.8513